## Bonds broken and formed, computed (isolated molecules, 298.15 K, bond dissociation enthalpies in kcal/mol, ±0.5 kcal/mol)

Sc1cccc(Br)c1 + F → Fc1cccc(S)c1 + Br: ΔH 4.7 kcal/mol
  broken: C-Br in Sc1cccc(Br)c1 81.8, F-H in F 136.3
  formed: C-F in Fc1cccc(S)c1 126.2, Br-H in Br 87.2